Reaction energies (calculated, isolated molecules, 298.15 K, ±1.7 to 4 kJ/mol)

reaction: type; reaction enthalpy (kJ/mol)
COCCC=CCF → COCCC#CCF + hydrogen, [H][H]: reverse of the hydrogenation of the C#C bond to C=C; 175
FCC#CCCOCCl + hydrogen chloride, Cl → COCCC#CCF + chlorine, ClCl: reverse of the chlorination of a saturated carbon; 134
COC(Cl)CC#CCF + hydrogen chloride, Cl → COCCC#CCF + chlorine, ClCl: reverse of the chlorination of a saturated carbon; 141
CCC#CCF + dimethyl ether, COC → COCCC#CCF + methane, C: reverse of the exchange of groups with methane; -23
O=C(CCCO)Oc1ccccc1 → O=CCCC(=O)Oc1ccccc1 + hydrogen, [H][H]: reverse of the hydrogenation of the C=O bond; 69
O=C(CCC(O)O)Oc1ccccc1 → O=CCCC(=O)Oc1ccccc1 + water, O: reverse of the hydration of the carbonyl group; 32
phenyl acetate, CC(=O)Oc1ccccc1 + propanal, CCC=O → O=CCCC(=O)Oc1ccccc1 + methane, C: reverse of the exchange of groups with methane; -14
N#CC(O)CCC(=O)Oc1ccccc1 → O=CCCC(=O)Oc1ccccc1 + hydrogen cyanide, C#N: reverse of the addition of hydrogen cyanide to the carbonyl group; 55
CC1CCSC1P(C)CCl + hydrogen chloride, Cl → CC1CCSC1P(C)C + chlorine, ClCl: reverse of the chlorination of a saturated carbon; 114
CP(C)C1SCCC1CCl + hydrogen chloride, Cl → CC1CCSC1P(C)C + chlorine, ClCl: reverse of the chlorination of a saturated carbon; 119
CC1CCS(=O)C1P(C)C + water, O → CC1CCSC1P(C)C + hydrogen peroxide, OO: reverse of the oxidation of the sulfur atom with hydrogen peroxide; 215
CS(=O)(=O)CCCCCO + hydrogen chloride, Cl → CS(=O)(=O)CCCCCCl + water, O: reverse of the exchange of chlorine for hydroxyl; -24
C=CCCCS(C)(=O)=O + hydrogen chloride, Cl → CS(=O)(=O)CCCCCCl: reverse of the loss of hydrogen chloride; -60
CCCCCl + CCS(C)(=O)=O → CS(=O)(=O)CCCCCCl + methane, C: reverse of the exchange of groups with methane; -10
CS(=O)(=O)C(Cl)CCCCCl + hydrogen chloride, Cl → CS(=O)(=O)CCCCCCl + chlorine, ClCl: reverse of the chlorination of a saturated carbon; 113
ClC1CCNC2SCCCC2C1 + hydrogen chloride, Cl → C1CCC2CCCSC2NC1 + chlorine, ClCl: reverse of the chlorination of a saturated carbon; 131
ClC12CCCCNC1SCCC2 + hydrogen chloride, Cl → C1CCC2CCCSC2NC1 + chlorine, ClCl: reverse of the chlorination of a saturated carbon; 127
O=S1CCCC2CCCCNC21 + water, O → C1CCC2CCCSC2NC1 + hydrogen peroxide, OO: reverse of the oxidation of the sulfur atom with hydrogen peroxide; 229
NCC(N)Cl → N=C(Cl)CN + hydrogen, [H][H]: reverse of the hydrogenation of the C=N bond; 98
ethylamine, CCN + N=CCl → N=C(Cl)CN + methane, C: reverse of the exchange of groups with methane; -42
N=C(Cl)C(N)Cl + hydrogen chloride, Cl → N=C(Cl)CN + chlorine, ClCl: reverse of the chlorination of a saturated carbon; 126
CC(=N)Cl + methylamine, CN → N=C(Cl)CN + methane, C: reverse of the exchange of groups with methane; -21
CN(C)CC=CC(CS(C)(=O)=O)=NO + water, O → CN(C)CC=CC(=O)CS(C)(=O)=O + hydroxylamine, NO: reverse of the oxime formation; 49
CN(C)CC=CC(O)CS(C)(=O)=O → CN(C)CC=CC(=O)CS(C)(=O)=O + hydrogen, [H][H]: reverse of the hydrogenation of the C=O bond; 60
CN(C)CCCC(=O)CS(C)(=O)=O → CN(C)CC=CC(=O)CS(C)(=O)=O + hydrogen, [H][H]: reverse of the hydrogenation of the C=C bond; 127
COC(O)(C=CCN(C)C)CS(C)(=O)=O → CN(C)CC=CC(=O)CS(C)(=O)=O + methanol, CO: reverse of the addition of methanol to the carbonyl group; 36
Nc1conn1 + 2 water, O → O=[N+]([O-])c1conn1 + 3 hydrogen, [H][H]: reverse of the reduction of the nitro group with hydrogen; 491
O=[N+]([O-])c1nnoc1Cl + hydrogen chloride, Cl → O=[N+]([O-])c1conn1 + chlorine, ClCl: reverse of the chlorination of the aromatic ring; 93
O=[N+]([O-])c1nnoc1[N+](=O)[O-] + water, O → O=[N+]([O-])c1conn1 + nitric acid, O[N+](=O)[O-]: reverse of the nitration of the aromatic ring with nitric acid; 41
NC(Cl)NCF + hydrogen chloride, Cl → NCNCF + chlorine, ClCl: reverse of the chlorination of a saturated carbon; 134
NCNC(F)Cl + hydrogen chloride, Cl → NCNCF + chlorine, ClCl: reverse of the chlorination of a saturated carbon; 122
ethane, CC + O=CNCC(Cl)B(O)O → CC(=O)NCC(Cl)B(O)O + methane, C: reverse of the exchange of groups with methane; -42
CC(=O)NC(Cl)C(Cl)B(O)O + hydrogen chloride, Cl → CC(=O)NCC(Cl)B(O)O + chlorine, ClCl: reverse of the chlorination of a saturated carbon; 121
acetic acid, CC(=O)O + NCC(Cl)B(O)O → CC(=O)NCC(Cl)B(O)O + water, O: reverse of the hydrolysis of the C(=O)-N bond; -24
CCNC(C)=O + OB(O)CCl → CC(=O)NCC(Cl)B(O)O + methane, C: reverse of the exchange of groups with methane; -23
CCCC(=NCc1ccc(OC)c(Cl)c1)OC + hydrogen chloride, Cl → CCCC(=NCc1ccc(OC)cc1)OC + chlorine, ClCl: reverse of the chlorination of the aromatic ring; 118
ethane, CC + CCC(=NCc1ccc(OC)cc1)OC → CCCC(=NCc1ccc(OC)cc1)OC + methane, C: reverse of the exchange of groups with methane; -13
butane, CCCC + COC=NCc1ccc(OC)cc1 → CCCC(=NCc1ccc(OC)cc1)OC + methane, C: reverse of the exchange of groups with methane; -32
COC(CC(C)Cl)=NCc1ccc(OC)cc1 + hydrogen chloride, Cl → CCCC(=NCc1ccc(OC)cc1)OC + chlorine, ClCl: reverse of the chlorination of a saturated carbon; 132